**Isomers, computed (gas phase, 298.15 K)**

C5H12OSi (±0.3 kcal/mol)

isomer	ΔH relative to the lowest isomer listed (kcal/mol)
C=CCCOC[SiH3]	21.3
COC/C=C/C[SiH3]	17.5
O[C@H](C[SiH3])C1CC1	11.3
C=CCC[SiH2]CO	8.4
C=CC[C@H](O)C[SiH3]	4.8
CC/C=C(\O)C[SiH3]	0.0

C12H12F3NO2 (±0.3 kcal/mol)

isomer	ΔH relative to the lowest isomer listed (kcal/mol)
CC(=O)NC/C(O)=C\c1ccc(C(F)(F)F)cc1	3.1
CC(=O)NC/C(O)=C/c1ccc(C(F)(F)F)cc1	0.0

C7H13F3N2 (±0.2 kcal/mol)

isomer	ΔH relative to the lowest isomer listed (kcal/mol)
NN[C@H]1CCC[C@@H](C(F)(F)F)C1	0.6
NN[C@H]1CCC[C@H](C(F)(F)F)C1	0.0

C11H12O4 (±0.2 kcal/mol)

isomer	ΔH relative to the lowest isomer listed (kcal/mol)
O=C(COc1ccccc1)[C@H](O)[C@H]1CO1	1.5
O=C(COc1ccccc1)[C@H](O)[C@@H]1CO1	0.0

C17H18O2 (±0.8 kcal/mol)

isomer	ΔH relative to the lowest isomer listed (kcal/mol)
c1ccc(O[C@H]2CCCCOc3ccccc32)cc1	9.9
O=C(c1ccc2ccccc2c1)[C@H]1CCCCCO1	0.0

C9H10N2O6 (±0.7 kcal/mol)

isomer	ΔH relative to the lowest isomer listed (kcal/mol)
CO[C@](O)(C[N+](=O)[O-])c1ccc([N+](=O)[O-])cc1	129.6
COc1c(C)nc(O)c(N(O)C=O)c1C(=O)O	33.5
NC(=O)[C@]1(O)OCC[C@@H]1OC(=O)c1cnco1	0.0